Computed tautomeric equilibria (isolated molecules, 298.15 K, from a machine-learned potential, ±3 kJ/mol)

tautomer A: tautomer B | ΔH (A to B) (kJ/mol) | ΔG (A to B) (kJ/mol)
- C#Cc1nc2ccc(O)cc2[nH]1: C#CC1=NC2=CC=C(O)CC2=N1 | 121.4 | 120.0
- C#Cc1nc2ccc(O)cc2[nH]1: C#Cc1nc2c([nH]1)C=CC(=O)C2 | 51.6 | 49.3
- C#Cc1nc2ccc(O)cc2[nH]1: C#Cc1nc2c([nH]1)=CCC(=O)C=2 | 96.7 | 92.2
- C#Cc1nc2ccc(O)cc2[nH]1: C#CC1=NC2=CCC(=O)CC2=N1 | 114.9 | 111.8
- C#Cc1nc2ccc(OC)cc2[nH]1: C#Cc1nc2cc(OC)ccc2[nH]1 | 0.2 | 0.3
- C#Cc1nc2ccc(S(C)(=O)=O)cc2[nH]1: C#Cc1nc2cc(S(C)(=O)=O)ccc2[nH]1 | 0.8 | 0.8
- C#Cc1nc2ccc(S)cc2[nH]1: C#CC1=NC2=CC=C(S)CC2=N1 | 127.0 | 124.5
- C#Cc1nc2ccc(S)cc2[nH]1: C#Cc1nc2c([nH]1)=CCC(=S)C=2 | 123.7 | 123.5
- C#Cc1nc2ccc(S)cc2[nH]1: C#CC1=NC2=CCC(S)=CC2=N1 | 121.6 | 122.4
- C#Cc1nc2ccc(S)cc2[nH]1: C#Cc1nc2c([nH]1)=CC(=S)CC=2 | 115.9 | 116.5
- C#Cc1nc2ccc(SC)cc2[nH]1: C#Cc1nc2cc(SC)ccc2[nH]1 | -2.2 | -1.0
- C=Cc1ccc2nc(-c3ccccc3)[nH]c2c1: C=Cc1ccc2[nH]c(-c3ccccc3)nc2c1 | 0.7 | 0.7
- C=Cc1ccc2nc(-c3ccccc3)[nH]c2c1: CC=c1ccc2c(c1)N=C(c1ccccc1)N=2 | 80.0 | 79.2
- C=Cc1ccc2nc(Br)[nH]c2c1: C=Cc1ccc2[nH]c(Br)nc2c1 | 0.5 | 0.4
- C=Cc1ccc2nc(Br)[nH]c2c1: CC=c1ccc2c(c1)N=C(Br)N=2 | 82.1 | 80.9
- C=Cc1ccc2nc(C#N)[nH]c2c1: C=Cc1ccc2[nH]c(C#N)nc2c1 | 0.7 | 0.7
- C=Cc1ccc2nc(C#N)[nH]c2c1: CC=c1ccc2c(c1)N=C(C#N)N=2 | 86.8 | 85.5
- C=Cc1ccc2nc(C(=O)O)[nH]c2c1: C=Cc1ccc2c(c1)=NC(C(=O)O)N=2 | 150.0 | 148.2
- C=Cc1ccc2nc(C(=O)O)[nH]c2c1: C=Cc1ccc2[nH]c(C(=O)O)nc2c1 | 0.7 | 0.6
- C=Cc1ccc2nc(C(=O)O)[nH]c2c1: CC=c1ccc2c(c1)N=C(C(=O)O)N=2 | 111.4 | 109.4
- C=Cc1ccc2nc(C(=O)O)[nH]c2c1: C=Cc1ccc2c(c1)=NC(=C(O)O)N=2 | 112.4 | 113.4
- C=Cc1ccc2nc(C(=O)OC)[nH]c2c1: C=Cc1ccc2c(c1)=NC(=C(O)OC)N=2 | 115.4 | 118.0
- C=Cc1ccc2nc(C(=O)OC)[nH]c2c1: CC=c1ccc2c(c1)N=C(C(=O)OC)N=2 | 112.3 | 110.7
- C=Cc1ccc2nc(C(=O)OC)[nH]c2c1: C=Cc1ccc2[nH]c(C(=O)OC)nc2c1 | 0.7 | 0.5
- C=Cc1ccc2nc(C(=O)OC)[nH]c2c1: C=Cc1ccc2c(c1)=NC(C(=O)OC)N=2 | 139.6 | 138.8
- C=Cc1ccc2nc(C(C)(C)C)[nH]c2c1: CC=c1ccc2c(c1)N=C(C(C)(C)C)N=2 | 83.3 | 82.0
- C=Cc1ccc2nc(C(C)(C)C)[nH]c2c1: C=Cc1ccc2[nH]c(C(C)(C)C)nc2c1 | 0.5 | 0.4
- C=Cc1ccc2nc(C(F)(F)F)[nH]c2c1: CC=c1ccc2c(c1)N=C(C(F)(F)F)N=2 | 88.3 | 86.9
- C=Cc1ccc2nc(C(F)(F)F)[nH]c2c1: C=Cc1ccc2[nH]c(C(F)(F)F)nc2c1 | 0.6 | 0.5